Deprotonation enthalpies (computed, gas phase, 298.15 K, ±2 kJ/mol)

CCC1CC(C2CC2)CCC1=O:

ion formed: atom, deprotonation enthalpy (kJ/mol)
CC[C-]1CC(C2CC2)CCC1=O: C, 1530
CCC1CC(C2CC2)C[CH-]C1=O: C, 1538

CCC1CC(C=O)CCC1=O:

CCC1C[C-](C=O)CCC1=O: C, 1483
CC[C-]1CC(C=O)CCC1=O: C, 1505
CCC1CC(C=O)C[CH-]C1=O: C, 1511

CCC1CC(CO)CCC1=O:

CC[C-]1CC(CO)CCC1=O: C, 1516
CCC1CC(CO)C[CH-]C1=O: C, 1523
CCC1CC(C[O-])CCC1=O: O, 1528

CCC1CC(Cl)CCC1=O:

CC[C-]1CC(Cl)CCC1=O: C, 1502
CCC1CC(Cl)C[CH-]C1=O: C, 1507